## Conformers, computed (isolated molecules, atoms numbered as in the SMILES, hydrogens last, machine-learned potential, ±0.004 eV)

### CC(=O)N[C@H]1CC[C@H]2OCc3n[nH]nc3[C@@H]2[C@@H](Br)[C@@H]1O

conformer	shape	energy above the lowest (eV)
1	C1-C2-N4-C5 173°; C2-N4-C5-C6 79°; C17-C19-O20-H37 55°	0.000
2	C1-C2-N4-C5 169°; C2-N4-C5-C6 81°; C17-C19-O20-H37 55°	0.006
3	C1-C2-N4-C5 179°; C2-N4-C5-C6 159°; C17-C19-O20-H37 -67°; hydrogen bond O20-H···O3 2.05 Å	0.085
4	C1-C2-N4-C5 -165°; C2-N4-C5-C6 -72°; C17-C19-O20-H37 58°	0.095

### CCc1cccc(NC(=O)CCO)c1

conformer	shape	energy above the lowest (eV)
1	C1-C2-C3-C4 92°; C6-C7-N8-C9 174°; C7-N8-C9-O10 3°; N8-C9-C11-C12 -171°; C9-C11-C12-O13 -64°; hydrogen bond O13-H···O10 2.07 Å	0.000
2	C1-C2-C3-C4 87°; C6-C7-N8-C9 -4°; C7-N8-C9-O10 3°; N8-C9-C11-C12 -171°; C9-C11-C12-O13 -64°; hydrogen bond O13-H···O10 2.09 Å	0.007
3	C1-C2-C3-C4 -92°; C6-C7-N8-C9 177°; C7-N8-C9-O10 0°; N8-C9-C11-C12 -46°; C9-C11-C12-O13 73°; hydrogen bond N8-H···O13 2.00 Å	0.041
4	C1-C2-C3-C4 88°; C6-C7-N8-C9 -3°; C7-N8-C9-O10 0°; N8-C9-C11-C12 -46°; C9-C11-C12-O13 73°; hydrogen bond N8-H···O13 1.99 Å	0.049

### C=C(C)[C@@H]1C=C[C@@H](c2ccc(F)cc2)C=C1

conformer	shape	energy above the lowest (eV)
1	C1-C2-C4-C5 -117°; C6-C7-C8-C9 62°	0.000
2	C1-C2-C4-C5 62°; C6-C7-C8-C9 -118°	0.097

### CC(=O)C[Si](C)(C)Cc1nnsn1

conformer	shape	energy above the lowest (eV)
1	C1-C2-C4-Si5 147°; C2-C4-Si5-C6 73°; C4-Si5-C8-C9 -61°; Si5-C8-C9-N10 74°	0.000
2	C1-C2-C4-Si5 -84°; C2-C4-Si5-C6 -171°; C4-Si5-C8-C9 48°; Si5-C8-C9-N10 49°	0.025
3	C1-C2-C4-Si5 -101°; C2-C4-Si5-C6 51°; C4-Si5-C8-C9 -61°; Si5-C8-C9-N10 -84°	0.030
4	C1-C2-C4-Si5 102°; C2-C4-Si5-C6 -177°; C4-Si5-C8-C9 177°; Si5-C8-C9-N10 -90°	0.030
5	C1-C2-C4-Si5 -101°; C2-C4-Si5-C6 55°; C4-Si5-C8-C9 -172°; Si5-C8-C9-N10 -79°	0.033

### CCOc1cnn(CCO)c1CN

conformer	shape	energy above the lowest (eV)
1	C1-C2-O3-C4 178°; C2-O3-C4-C5 4°; N6-N7-C8-C9 53°; N7-C8-C9-O10 -70°; C8-C9-O10-H24 48°; hydrogen bond O10-H···N6 2.03 Å	0.000
2	C1-C2-O3-C4 179°; C2-O3-C4-C5 1°; N6-N7-C8-C9 -56°; N7-C8-C9-O10 70°; C8-C9-O10-H24 -47°; hydrogen bond O10-H···N6 2.04 Å	0.018
3	C1-C2-O3-C4 -74°; C2-O3-C4-C5 -13°; N6-N7-C8-C9 -45°; N7-C8-C9-O10 71°; C8-C9-O10-H24 -53°; hydrogen bond O10-H···N6 2.03 Å	0.038
4	C1-C2-O3-C4 -179°; C2-O3-C4-C5 -1°; N6-N7-C8-C9 -43°; N7-C8-C9-O10 71°; C8-C9-O10-H24 -54°; hydrogen bond O10-H···N6 2.01 Å	0.057

### C=C(C)[C@H](O)[C@H](O)CC(=O)OC

conformer	shape	energy above the lowest (eV)
1	C1-C2-C4-O5 4°; C2-C4-O5-H19 -173°; C2-C4-C6-O7 -180°; C4-C6-O7-H21 -176°; C4-C6-C8-C9 176°; hydrogen bond O5-H···O7 2.17 Å; hydrogen bond O7-H···O10 1.99 Å	0.000
2	C1-C2-C4-O5 7°; C2-C4-O5-H19 -71°; C2-C4-C6-O7 173°; C4-C6-O7-H21 -26°; C4-C6-C8-C9 70°; hydrogen bond O5-H···O10 1.79 Å; hydrogen bond O7-H···O5 2.08 Å	0.063
3	C1-C2-C4-O5 -129°; C2-C4-O5-H19 -88°; C2-C4-C6-O7 72°; C4-C6-O7-H21 173°; C4-C6-C8-C9 -177°; hydrogen bond O5-H···O7 2.13 Å; hydrogen bond O7-H···O10 2.05 Å	0.071
4	C1-C2-C4-O5 -138°; C2-C4-O5-H19 -89°; C2-C4-C6-O7 75°; C4-C6-O7-H21 -90°; C4-C6-C8-C9 75°; hydrogen bond O5-H···O7 2.15 Å; hydrogen bond O7-H···O10 1.90 Å	0.087
5	C1-C2-C4-O5 15°; C2-C4-O5-H19 59°; C2-C4-C6-O7 -177°; C4-C6-O7-H21 -47°; C4-C6-C8-C9 -81°; hydrogen bond O7-H···O5 2.19 Å	0.102